## Computed torsional energies of C1=C([C@@H]2CO2)CCC1 (gas phase, the rest relaxed at each angle, atoms numbered as in the SMILES, hydrogens last, from a machine-learned potential, ±0.4 kJ/mol)

C1-C2-C3-C4 angle (degrees)	relative energy (kJ/mol)
-120	5.3
-60	11.3
0	11.8
60	5.2
120	14.7
180	4.8